Bond dissociation enthalpy by substituent (computed, isolated molecules, 298.15 K, machine-learned potential, ±0.02 eV)

| substituent | molecule | product | bond dissociation enthalpy (eV) |
| --- | --- | --- | --- |
| nitro | N#CCC(O)C(=O)C[N+](=O)[O-] | N#CC[CH]O + O=[C]C[N+](=O)[O-] | 3.534 |
| 4-chlorophenyl | N#CCC(O)C(=O)Cc1ccc(Cl)cc1 | N#CC[CH]O + O=[C]Cc1ccc(Cl)cc1 | 3.589 |
| 4-methoxyphenyl | COc1ccc(CC(=O)C(O)CC#N)cc1 | COc1ccc(C[C]=O)cc1 + N#CC[CH]O | 3.604 |
| H | CC(=O)C(O)CC#N | C[C]=O + N#CC[CH]O | 3.532 |
| allyl | C=CCCC(=O)C(O)CC#N | C=CCC[C]=O + N#CC[CH]O | 3.566 |
| methoxycarbonyl | COC(=O)CC(=O)C(O)CC#N | COC(=O)C[C]=O + N#CC[CH]O | 3.622 |
| difluoromethyl | N#CCC(O)C(=O)CC(F)F | N#CC[CH]O + O=[C]CC(F)F | 3.545 |

| substituent | molecule | product | bond dissociation enthalpy (eV) |
| --- | --- | --- | --- |
| methoxymethyl | COCCC(=S)CF | [CH2]COC + FC[C]=S | 3.666 |
| formyl | O=CCC(=S)CF | [CH2]C=O + FC[C]=S | 3.315 |
| acetamido | CC(=O)NCC(=S)CF | [CH2]NC(C)=O + FC[C]=S | 3.397 |
| trifluoromethoxy | FCC(=S)COC(F)(F)F | FC[C]=S + [CH2]OC(F)(F)F | 3.498 |
| H | CC(=S)CF | [CH3] + FC[C]=S | 3.684 |
| 4-chlorophenyl | FCC(=S)Cc1ccc(Cl)cc1 | FC[C]=S + [CH2]c1ccc(Cl)cc1 | 3.124 |

| substituent | molecule | product | bond dissociation enthalpy (eV) |
| --- | --- | --- | --- |
| cyano | CCCCCC#N | CC[CH]CCC#N + [H] | 4.308 |
| vinyl | C=CCCCCC | C=CCC[CH]CC + [H] | 4.287 |
| methylsulfonyl | CCCCCS(C)(=O)=O | CC[CH]CCS(C)(=O)=O + [H] | 4.304 |
| nitro | CCCCC[N+](=O)[O-] | CC[CH]CC[N+](=O)[O-] + [H] | 4.306 |
| bromo | CCCCCBr | CC[CH]CCBr + [H] | 4.306 |
| carbamoyl | CCCCCC(N)=O | CC[CH]CCC(N)=O + [H] | 4.304 |
| ethyl | CCCCCCC | CC[CH]CCCC + [H] | 4.289 |
| dimethylamino | CCCCCN(C)C | CC[CH]CCN(C)C + [H] | 4.284 |
| H | CCCCC | CC[CH]CC + [H] | 4.289 |
| cyclopropyl | CCCCCC1CC1 | CC[CH]CCC1CC1 + [H] | 4.289 |
| formyl | CCCCCC=O | CC[CH]CCC=O + [H] | 4.303 |
| mercapto | CCCCCS | CC[CH]CCS + [H] | 4.299 |
| tert-butyl | CCCCCC(C)(C)C | CC[CH]CCC(C)(C)C + [H] | 4.291 |
| methoxy | CCCCCOC | CC[CH]CCOC + [H] | 4.297 |
| ethynyl | C#CCCCCC | C#CCC[CH]CC + [H] | 4.298 |
| methyl | CCCCCC | CC[CH]CCC + [H] | 4.288 |
| methoxycarbonyl | CCCCCC(=O)OC | CC[CH]CCC(=O)OC + [H] | 4.291 |
| isopropyl | CCCCCC(C)C | CC[CH]CCC(C)C + [H] | 4.289 |
| acetamido | CCCCCNC(C)=O | CC[CH]CCNC(C)=O + [H] | 4.299 |
| methylthio | CCCCCSC | CC[CH]CCSC + [H] | 4.290 |
| trifluoromethyl | CCCCCC(F)(F)F | CC[CH]CCC(F)(F)F + [H] | 4.302 |
| acetyl | CCCCCC(C)=O | CC[CH]CCC(C)=O + [H] | 4.294 |
| chloro | CCCCCCl | CC[CH]CCCl + [H] | 4.306 |
| fluoro | CCCCCF | CC[CH]CCF + [H] | 4.301 |
| acetoxy | CCCCCOC(C)=O | CC[CH]CCOC(C)=O + [H] | 4.303 |
| carboxy | CCCCCC(=O)O | CC[CH]CCC(=O)O + [H] | 4.299 |